A relaxed molecule, calculated positions (pm). Atoms in the order of the SMILES, hydrogens last

atom x y z
O1 205.3 46.2 214.2
C2 130.4 -37.9 256.7
O3 168.9 -130.5 346.6
C4 -13.7 -55.9 216.4
C5 -29.4 -174.3 124.8
C6 -48.7 -169.7 -7.7
C7 -54.2 -50.0 -93.3
C8 -147.0 -45.1 -197.8
C9 -155.5 67.4 -278.5
C10 -71.4 176.1 -257.5
C11 23.3 171.0 -155.4
S12 130.2 309.5 -133.4
C13 32.4 57.9 -74.5
H14 262.5 -114.3 363.9
H15 -72.0 -73.3 306.9
H16 -47.1 35.6 168.8
H17 -27.6 -271.4 172.7
H18 -65.8 -264.0 -58.5
H19 -213.0 -129.1 -214.5
H20 -228.3 71.1 -358.4
H21 -78.8 263.9 -320.3
H22 191.1 263.2 -23.6
H23 108.5 53.5 2.1

Bonds of each atom but hydrogen, with their lengths:
O1: C2 120.4
C2: O1 120.4, O3 134.7, C4 150.7
O3: C2 134.7, H14 96.6
C4: C2 150.7, C5 150.5, H15 109.0, H16 108.4
C5: C4 150.5, C6 134.0, H17 108.3
C6: C5 134.0, C7 147.3, H18 108.5
C7: C6 147.3, C8 139.8, C13 139.6
C8: C7 139.8, C9 138.7, H19 108.1
C9: C8 138.7, C10 139.0, H20 108.2
C10: C9 139.0, C11 139.4, H21 108.2
C11: C10 139.4, S12 176.3, C13 139.4
S12: C11 176.3, H22 133.8
C13: C7 139.6, C11 139.4, H23 108.1

Double bonds: O1=C2, C5=C6
Aromatic bonds: C7:C8, C7:C13, C8:C9, C9:C10, C10:C11, C11:C13

SMILES: O=C(O)C/C=C\c1cccc(S)c1